**Conformers, calculated (isolated molecules, atoms numbered as in the SMILES, hydrogens last, ±0.004 eV)**

**OB(O)[C@@H](Cl)Cc1ccccc1**

conformer: shape | relative energy (eV)
1: H13-O1-B2-O3 0°; O1-B2-O3-H14 180°; O1-B2-C4-Cl5 175°; B2-C4-C6-C7 -58°; C4-C6-C7-C8 -94° | 0.000
2: H13-O1-B2-O3 1°; O1-B2-O3-H14 180°; O1-B2-C4-Cl5 -178°; B2-C4-C6-C7 171°; C4-C6-C7-C8 100° | 0.023
3: H13-O1-B2-O3 -176°; O1-B2-O3-H14 -180°; O1-B2-C4-Cl5 -180°; B2-C4-C6-C7 68°; C4-C6-C7-C8 -110° | 0.085
4: H13-O1-B2-O3 176°; O1-B2-O3-H14 -2°; O1-B2-C4-Cl5 80°; B2-C4-C6-C7 72°; C4-C6-C7-C8 -99° | 0.109

**COc1ccc([C@@](N)(C#N)CCC(C)=O)cc1**

1: C1-O2-C3-C4 -180°; C5-C6-C7-N8 53°; C6-C7-N8-H23 61°; C6-C7-C11-C12 -53°; C7-C11-C12-C13 91° | 0.000
2: C1-O2-C3-C4 0°; C5-C6-C7-N8 56°; C6-C7-N8-H23 -67°; C6-C7-C11-C12 174°; C7-C11-C12-C13 -81° | 0.019
3: C1-O2-C3-C4 0°; C5-C6-C7-N8 36°; C6-C7-N8-H23 67°; C6-C7-C11-C12 -140°; C7-C11-C12-C13 -61°; hydrogen bond N8-H···O15 2.05 Å | 0.031
4: C1-O2-C3-C4 0°; C5-C6-C7-N8 21°; C6-C7-N8-H23 178°; C6-C7-C11-C12 58°; C7-C11-C12-C13 176° | 0.038
5: C1-O2-C3-C4 -179°; C5-C6-C7-N8 -135°; C6-C7-N8-H23 178°; C6-C7-C11-C12 -71°; C7-C11-C12-C13 -91° | 0.038

**O=C(CF)[C@@H](O)c1ccc(F)cc1**

1: O1-C2-C3-F4 158°; O1-C2-C5-O6 -10°; C2-C5-O6-H17 5°; C2-C5-C7-C8 102°; hydrogen bond O6-H···O1 2.00 Å | 0.000
2: O1-C2-C3-F4 10°; O1-C2-C5-O6 6°; C2-C5-O6-H17 -9°; C2-C5-C7-C8 -76°; hydrogen bond O6-H···O1 1.99 Å | 0.066
3: O1-C2-C3-F4 164°; O1-C2-C5-O6 136°; C2-C5-O6-H17 65°; C2-C5-C7-C8 49° | 0.146